Calculated reaction enthalpies from bond strengths (gas phase, 298.15 K, bond dissociation enthalpies in kcal/mol, ±0.6 kcal/mol):

CC(C)c1nc(Cc2ccccc2)co1 + [H][H] (hydrogen) → CCC (propane) + c1ccc(Cc2cocn2)cc1: ΔH -2.2 kcal/mol
  broken: C-C in CC(C)c1nc(Cc2ccccc2)co1 110.5, H-H in [H][H] (hydrogen) 104.1
  formed: C-H in CCC (propane) 98.4, C-H in c1ccc(Cc2cocn2)cc1 118.4

CC#CC=CC(=O)OC + ClCl (chlorine) → COC(=O)Cl + CC#CC=CCl: ΔH -17.1 kcal/mol
  broken: C-C in CC#CC=CC(=O)OC 108.1, Cl-Cl in ClCl (chlorine) 57.8
  formed: C-Cl in COC(=O)Cl 86.0, C-Cl in CC#CC=CCl 97.0

NCc1cccc(S(=O)(=O)NCC=O)c1 + OO (hydrogen peroxide) → O=CCNO + NCc1cccc(S(=O)(=O)O)c1: ΔH -26.4 kcal/mol
  broken: N-S in NCc1cccc(S(=O)(=O)NCC=O)c1 74.3, O-O in OO (hydrogen peroxide) 50.1
  formed: N-O in O=CCNO 62.1, S-O in NCc1cccc(S(=O)(=O)O)c1 88.7